Computed enthalpies of isomers (isolated molecules, 298.15 K, ±0.8 kJ/mol)

C9H10O

| isomer | enthalpy above the lowest of these (kJ/mol) |
| --- | --- |
| C#CCC(=O)/C=C\CC=C | 7.9 |
| C#CCC(=O)/C=C/CC=C | 0.0 |

C4H8BrNO2S

| isomer | enthalpy above the lowest of these (kJ/mol) |
| --- | --- |
| C/N=C(/CBr)S(C)(=O)=O | 7.6 |
| C/N=C(\CBr)S(C)(=O)=O | 0.0 |

C14H26N4OSi

| isomer | enthalpy above the lowest of these (kJ/mol) |
| --- | --- |
| C[Si](C)(CCO)[C@@H]1CCCC[C@H]1NCc1cncnn1 | 0.8 |
| C[Si](C)(CCO)[C@@H]1CCCC[C@@H]1NCc1cncnn1 | 0.0 |